# Bond lengths and angles (calculated, isolated molecules, atoms numbered as in the SMILES, hydrogens last)

## CC(=O)C[C@H]1CCC=C1c1ccc(C#N)cc1

bond: length (Å)
- C1-C2: 1.506
- C2=O3: 1.211
- C2-C4: 1.514
- C4-C5: 1.525
- C5-C6: 1.540
- C6-C7: 1.538
- C7-C8: 1.502
- C8=C9: 1.342
- C9-C10: 1.469
- C10:C11: 1.402
- C11:C12: 1.383
- C12:C13: 1.398
- C13-C14: 1.433
- C14#N15: 1.158
- C13:C16: 1.394
- C16:C17: 1.388
- C9-C5: 1.515
- C17:C10: 1.399
- C1-H18: 1.089
- C1-H19: 1.091
- C1-H20: 1.085
- C4-H21: 1.096
- C4-H22: 1.095
- C5-H23: 1.089
- C6-H24: 1.089
- C6-H25: 1.089
- C7-H26: 1.090
- C7-H27: 1.094
- C8-H28: 1.081
- C11-H29: 1.080
- C12-H30: 1.080
- C16-H31: 1.080
- C17-H32: 1.080

angle: value (degrees)
- C1-C2-O3: 121.9
- C1-C2-C4: 116.3
- O3-C2-C4: 121.8
- C2-C4-C5: 113.4
- C4-C5-C6: 112.7
- C4-C5-C9: 110.5
- C6-C5-C9: 102.9
- C5-C6-C7: 105.5
- C6-C7-C8: 102.8
- C7-C8-C9: 112.3
- C8-C9-C10: 126.6
- C8-C9-C5: 110.8
- C10-C9-C5: 122.5
- C9-C10-C11: 121.3

## NCCC#CCCl

bond: length (Å)
- N1-C2: 1.457
- C2-C3: 1.527
- C3-C4: 1.462
- C4#C5: 1.206
- C5-C6: 1.450
- C6-Cl7: 1.795
- N1-H8: 1.011
- N1-H9: 1.013
- C2-H10: 1.090
- C2-H11: 1.095
- C3-H12: 1.090
- C3-H13: 1.090
- C6-H14: 1.085
- C6-H15: 1.085

angle: value (degrees)
- N1-C2-C3: 109.7
- C2-C3-C4: 111.2
- C3-C4-C5: 176.8
- C4-C5-C6: 179.8
- C5-C6-Cl7: 111.4